# Geometry (computed, isolated molecules, Å, at the energy minimum)

20
C5H9FN2O3
H 0.9607 -2.2084 2.0887
C 0.7101 -2.3262 1.0383
C 1.0654 1.2660 -0.1387
O -1.2725 0.1419 -1.2818
H -0.9838 -2.6579 -0.0303
F 1.6614 0.8517 -1.3239
H 1.4783 -1.1876 -0.6096
O 0.1057 0.2792 1.7858
N -0.6973 -2.6177 0.9388
H 1.7999 1.8672 0.3976
H -2.8121 1.6041 -2.1071
H 0.1303 2.9792 -1.0395
H 1.2853 -3.1554 0.6345
H -1.2211 -1.8681 1.3714
C 0.7185 0.0790 0.7482
N 1.1609 -1.1221 0.3419
C -1.2188 1.3384 -1.1729
O -2.1498 2.1640 -1.6826
C -0.1482 2.1087 -0.4490
H -0.5728 2.4640 0.4902

Structure: NCNC(=O)[C@@H](F)CC(=O)O